# Dissociation curves of C=NCC(C)C and N#Cc1ccccc1 (benzonitrile), N···C (calculated, isolated molecules, molecules kept rigid in the shapes that they have in contact, zero with the same shapes far apart, ±0.4 kJ/mol)

| distance (Å) | interaction energy (kJ/mol) |
| --- | --- |
| 3.06 | -13.5 |
| 3.26 | -22.2 |
| 3.46 | -24.2 |
| 3.66 | -23.0 |
| 3.86 | -20.5 |
| 4.16 | -16.3 |
| 4.46 | -12.5 |
| 4.96 | -7.8 |
| 5.46 | -4.9 |
| 6.46 | -2.0 |
| 7.46 | -0.9 |
| 9.46 | -0.2 |